Conformers, calculated (gas phase, atoms numbered as in the SMILES, hydrogens last, machine-learned potential, ±0.4 kJ/mol):

**CN1C[C@@H]([N+](=O)[O-])CC1=O**

conformer,shape,ΔE (kJ/mol)
1,C3-C4-N5-O6 61°,0.0
2,C3-C4-N5-O6 83°,0.2

**O=C1C[C@@H](Cl)CCN1C1CC1**

conformer,shape,ΔE (kJ/mol)
1,C7-N8-C9-C10 -66°,0.0
2,C7-N8-C9-C10 66°,0.4
3,C7-N8-C9-C10 125°,3.1
4,C7-N8-C9-C10 -57°,4.1
5,C7-N8-C9-C10 -135°,12.6

**CC(C)(CCO)[C@@H]1CCC[C@@H]1F**

conformer,shape,ΔE (kJ/mol)
1,C1-C2-C4-C5 65°; C2-C4-C5-O6 83°; C4-C5-O6-H23 175°; C1-C2-C7-C8 171°,0.0
2,C1-C2-C4-C5 65°; C2-C4-C5-O6 -179°; C4-C5-O6-H23 59°; C1-C2-C7-C8 -178°,1.3
3,C1-C2-C4-C5 64°; C2-C4-C5-O6 -175°; C4-C5-O6-H23 -58°; C1-C2-C7-C8 -176°,1.8
4,C1-C2-C4-C5 63°; C2-C4-C5-O6 77°; C4-C5-O6-H23 20°; C1-C2-C7-C8 -53°,2.0
5,C1-C2-C4-C5 74°; C2-C4-C5-O6 -59°; C4-C5-O6-H23 -59°; C1-C2-C7-C8 177°,2.2

**COc1ccc(C=C=COC(C)=O)cc1**

conformer,shape,ΔE (kJ/mol)
1,C1-O2-C3-C4 -1°; C5-C6-C7-C8 -180°; C8-C9-O10-C11 -178°; C9-O10-C11-C12 -180°,0.0
2,C1-O2-C3-C4 0°; C5-C6-C7-C8 180°; C8-C9-O10-C11 179°; C9-O10-C11-C12 178°,0.0
3,C1-O2-C3-C4 179°; C5-C6-C7-C8 -3°; C8-C9-O10-C11 172°; C9-O10-C11-C12 178°,0.3
4,C1-O2-C3-C4 0°; C5-C6-C7-C8 -3°; C8-C9-O10-C11 177°; C9-O10-C11-C12 180°,0.7

**CC(C)[C@@H](O)CC(=O)COC(F)(F)F**

conformer,shape,ΔE (kJ/mol)
1,C1-C2-C4-O5 65°; C2-C4-O5-H23 -168°; C2-C4-C6-C7 176°; C4-C6-C7-O8 3°; C6-C7-C9-O10 15°; hydrogen bond O5-H···O8 2.17 Å,0.0
2,C1-C2-C4-O5 -62°; C2-C4-O5-H23 -168°; C2-C4-C6-C7 178°; C4-C6-C7-O8 1°; C6-C7-C9-O10 15°; hydrogen bond O5-H···O8 2.15 Å,0.4
3,C1-C2-C4-O5 172°; C2-C4-O5-H23 -169°; C2-C4-C6-C7 177°; C4-C6-C7-O8 3°; C6-C7-C9-O10 180°; hydrogen bond O5-H···O8 2.15 Å,6.7
4,C1-C2-C4-O5 61°; C2-C4-O5-H23 178°; C2-C4-C6-C7 -60°; C4-C6-C7-O8 97°; C6-C7-C9-O10 -24°,7.4
5,C1-C2-C4-O5 170°; C2-C4-O5-H23 73°; C2-C4-C6-C7 -173°; C4-C6-C7-O8 115°; C6-C7-C9-O10 -30°,8.5

**CC(=O)C[SiH2]c1ccc(F)cc1**

conformer,shape,ΔE (kJ/mol)
1,C1-C2-C4-Si5 103°; C2-C4-Si5-C6 -47°; C4-Si5-C6-C7 80°,0.0
2,C1-C2-C4-Si5 92°; C2-C4-Si5-C6 84°; C4-Si5-C6-C7 -34°,1.3
3,C1-C2-C4-Si5 78°; C2-C4-Si5-C6 57°; C4-Si5-C6-C7 -170°,2.7
4,C1-C2-C4-Si5 76°; C2-C4-Si5-C6 49°; C4-Si5-C6-C7 23°,3.0
5,C1-C2-C4-Si5 91°; C2-C4-Si5-C6 -179°; C4-Si5-C6-C7 98°,4.9